**Calculated tautomers (isolated molecules, 298.15 K, ±0.5 kcal/mol)**

tautomer A: tautomer B | ΔH (A to B) (kcal/mol) | ΔG (A to B) (kcal/mol)
CCCC(=O)N(C)CN: CCC=C(O)N(C)CN | 22.4 | 23.6
CCCC(=O)N(C)CNC(C)=O: CCCC(=O)N(C)CN=C(C)O | 10.7 | 11.6
CCCC(=O)N(C)CNC(C)=O: C=C(O)NCN(C)C(=O)CCC | 25.9 | 27.4
CCCC(=O)N(C)CNC(C)=O: C=C(O)NCN(C)C(O)=CCC | 49.3 | 51.2
CCCC(=O)N(C)CNC(C)=O: CCC=C(O)N(C)CNC(C)=O | 22.5 | 23.4
CCCC(=O)N(C)CO: CCC=C(O)N(C)CO | 24.1 | 24.2
CCCC(=O)N(C)COc1ccccc1: CCC=C(O)N(C)COc1ccccc1 | 24.5 | 24.3
CCCC(=O)N(C)CS: CCC=C(O)N(C)CS | 23.7 | 23.7
CCCC(=O)N(C)CS(C)(=O)=O: CCC=C(O)N(C)CS(C)(=O)=O | 24.4 | 24.7
CCCC(=O)N(C)Cc1ccccc1: CCC=C(O)N(C)Cc1ccccc1 | 24.0 | 24.4
CCCN(C)C(=O)CBr: CCCN(C)C(O)=CBr | 20.9 | 20.9
CCCN(C)C(=O)CC: CC=C(O)N(C)CCC | 24.1 | 24.5
CCCN(C)C(=O)CC#N: CCCN(C)C(O)=CC#N | 12.5 | 12.7
CCCN(C)C(=O)CC(=O)O: CCCN(C)C(O)=CC(=O)O | 5.8 | 6.2
CCCN(C)C(=O)CC(=O)O: CCCN(C)C(=O)C=C(O)O | 8.4 | 8.6
CCCN(C)C(=O)CC(=O)OC: CCCN(C)C(O)=CC(=O)OC | 4.2 | 5.4
CCCN(C)C(=O)CC(=O)OC: CCCN(C)C(=O)C=C(O)OC | 8.1 | 8.7